## Calculated electron affinities of radicals (gas phase, 298.15 K, ±2 kJ/mol)

radical	anion	electron affinity (kJ/mol)
[O]C(F)C=CC(=O)C=O	O=CC(=O)C=CC([O-])F	349
O=C([CH]Cl)Nc1cccc(C(F)(F)F)c1	O=C([CH-]Cl)Nc1cccc(C(F)(F)F)c1	226
O=C(CCl)[N]c1cccc(C(F)(F)F)c1	O=C(CCl)[N-]c1cccc(C(F)(F)F)c1	321
[C]#CCC1C=C(CF)C1	[C-]#CCC1C=C(CF)C1	293